Computed tautomers (gas phase, 298.15 K, ±0.7 kcal/mol):

tautomer A: tautomer B, ΔH (A to B) (kcal/mol), ΔG (A to B) (kcal/mol)
COC(=O)C(OC(C)=O)c1ccccc1: COC(O)=C(OC(C)=O)c1ccccc1, 25.1, 25.5
COC(=O)C(OC(C)=O)c1ccccc1: C=C(O)OC(C(=O)OC)c1ccccc1, 27.7, 28.1
COC(=O)C(OC(C)=O)c1ccccc1: C=C(O)OC(=C(O)OC)c1ccccc1, 50.0, 50.4